Electron affinities of radicals (calculated, gas phase, 298.15 K, machine-learned potential, ±0.03 eV)

radical: anion | electron affinity (eV)
[O]CCC1CCCCC2CCC12: [O-]CCC1CCCCC2CCC12 | 1.962
C=C[CH]C(=O)C=CCCc1ccccc1: C=C[CH-]C(=O)C=CCCc1ccccc1 | 2.059
O=Cc1cccc(S(=O)(=O)NC[S])c1: O=Cc1cccc(S(=O)(=O)NC[S-])c1 | 3.171
O=Cc1cccc(S(=O)(=O)[N]CS)c1: O=Cc1cccc(S(=O)(=O)[N-]CS)c1 | 3.666